## Conformers (calculated, isolated molecules, atoms numbered as in the SMILES, hydrogens last, ±0.4 kJ/mol)

### COC(=O)[C@H](O)CC(=O)CC1CCC1

conformer: shape | energy above the lowest (kJ/mol)
- 1: C1-O2-C3-O4 5°; O2-C3-C5-O6 173°; C3-C5-O6-H19 7°; C3-C5-C7-C8 55°; C5-C7-C8-O9 -29°; hydrogen bond O6-H···O4 2.05 Å | 0.00
- 2: C1-O2-C3-O4 6°; O2-C3-C5-O6 178°; C3-C5-O6-H19 5°; C3-C5-C7-C8 59°; C5-C7-C8-O9 -55°; hydrogen bond O6-H···O4 2.03 Å | 0.64
- 3: C1-O2-C3-O4 7°; O2-C3-C5-O6 179°; C3-C5-O6-H19 5°; C3-C5-C7-C8 60°; C5-C7-C8-O9 -62°; hydrogen bond O6-H···O4 2.02 Å | 0.75
- 4: C1-O2-C3-O4 6°; O2-C3-C5-O6 177°; C3-C5-O6-H19 6°; C3-C5-C7-C8 57°; C5-C7-C8-O9 -45°; hydrogen bond O6-H···O4 2.03 Å | 3.71
- 5: C1-O2-C3-O4 -2°; O2-C3-C5-O6 -15°; C3-C5-O6-H19 -58°; C3-C5-C7-C8 61°; C5-C7-C8-O9 11°; hydrogen bond O6-H···O9 2.16 Å | 6.84

### CN(C)C[C@H](O)[C@@H](O)[Si](C)(C)C

- 1: C1-N2-C4-C5 -75°; N2-C4-C5-O6 -46°; C4-C5-O6-H22 28°; C4-C5-C7-O8 59°; C5-C7-O8-H24 53°; hydrogen bond O6-H···N2 2.07 Å | 0.00
- 2: C1-N2-C4-C5 -89°; N2-C4-C5-O6 70°; C4-C5-O6-H22 -97°; C4-C5-C7-O8 73°; C5-C7-O8-H24 -55°; hydrogen bond O6-H···O8 2.15 Å; hydrogen bond O8-H···N2 1.94 Å | 3.34
- 3: C1-N2-C4-C5 163°; N2-C4-C5-O6 -45°; C4-C5-O6-H22 28°; C4-C5-C7-O8 176°; C5-C7-O8-H24 -46°; hydrogen bond O6-H···N2 2.08 Å; hydrogen bond O8-H···O6 2.19 Å | 3.34
- 4: C1-N2-C4-C5 -136°; N2-C4-C5-O6 48°; C4-C5-O6-H22 -41°; C4-C5-C7-O8 174°; C5-C7-O8-H24 -40°; hydrogen bond O6-H···N2 2.13 Å; hydrogen bond O8-H···O6 2.11 Å | 12.77
- 5: C1-N2-C4-C5 -166°; N2-C4-C5-O6 177°; C4-C5-O6-H22 70°; C4-C5-C7-O8 -68°; C5-C7-O8-H24 53°; hydrogen bond O8-H···N2 2.00 Å | 17.52

### O=C(/C=C/Cl)OCO

- 1: O1-C2-C3-C4 -1°; O1-C2-O6-C7 1°; C2-O6-C7-O8 -68°; O6-C7-O8-H13 74°; hydrogen bond O8-H···O1 2.21 Å | 0.00
- 2: O1-C2-C3-C4 177°; O1-C2-O6-C7 1°; C2-O6-C7-O8 -68°; O6-C7-O8-H13 74°; hydrogen bond O8-H···O1 2.23 Å | 1.43
- 3: O1-C2-C3-C4 0°; O1-C2-O6-C7 0°; C2-O6-C7-O8 179°; O6-C7-O8-H13 70° | 14.95
- 4: O1-C2-C3-C4 -176°; O1-C2-O6-C7 1°; C2-O6-C7-O8 -180°; O6-C7-O8-H13 72° | 16.50

### C#C[C@H]1C[C@](C)([C@@H](C)[N+](=O)[O-])[C@H](NO)S[C@H]1S(=O)(=O)CC(=O)OC

- 1: C4-C5-C7-C8 -161°; C5-C7-N9-O10 -84°; C5-C12-N13-O14 -68°; C12-N13-O14-H38 117°; S15-C16-S17-O18 38°; C2 on C3 axial; C6 on C5 axial; C7 on C5 equatorial; N13 on C12 axial; S17 on C16 equatorial; hydrogen bond O14-H···O10 1.98 Å | 0.00
- 2: C4-C5-C7-C8 -161°; C5-C7-N9-O10 -84°; C5-C12-N13-O14 -68°; C12-N13-O14-H38 118°; S15-C16-S17-O18 -84°; C2 on C3 axial; C6 on C5 axial; C7 on C5 equatorial; N13 on C12 axial; S17 on C16 equatorial; hydrogen bond O14-H···O10 2.00 Å | 3.58
- 3: C4-C5-C7-C8 -34°; C5-C7-N9-O10 -70°; C5-C12-N13-O14 175°; C12-N13-O14-H38 54°; S15-C16-S17-O18 50°; C2 on C3 axial; C6 on C5 axial; C7 on C5 equatorial; N13 on C12 axial; S17 on C16 equatorial | 3.83
- 4: C4-C5-C7-C8 68°; C5-C7-N9-O10 96°; C5-C12-N13-O14 170°; C12-N13-O14-H38 101°; S15-C16-S17-O18 164°; C2 on C3 axial; C6 on C5 axial; C7 on C5 equatorial; N13 on C12 axial; S17 on C16 equatorial; hydrogen bond N13-H···O10 2.14 Å | 10.05
- 5: C4-C5-C7-C8 -172°; C5-C7-N9-O10 85°; C5-C12-N13-O14 101°; C12-N13-O14-H38 -109°; S15-C16-S17-O18 169°; C2 on C3 axial; C6 on C5 axial; C7 on C5 equatorial; N13 on C12 axial; S17 on C16 equatorial; hydrogen bond O14-H···O11 1.86 Å | 14.26